Enthalpies of isomers, calculated (isolated molecules, 298.15 K)

C15H24N2O6 (±1 kcal/mol):

isomer: relative enthalpy (kcal/mol)
CC(=O)[C@H]1C[C@H](O[C@@H]2CC[C@H]3COC[C@H](CO)[C@H]32)N[C@@H]1[N+](=O)[O-]: 30.8
CC(=O)N1CC[C@H]2C[C@H]([N+](=O)[O-])[C@H](C(=O)OCCO)CC[C@]21C: 0.0

C9H17BN2O3 (±0.7 kcal/mol):

O=C[C@]1(N[C@@H]2CC[C@@H]2B(O)O)CCCN1: 16.8
C=C[C@H]1[C@H](C)[N@@]1B(O)O[C@@H](C)CC(N)=O: 0.0

C9H14N2OS (±0.6 kcal/mol):

CSc1cccnc1[C@H](CN)CO: 6.0
OCC[C@H]1CCCc2[nH]cnc2S1: 0.0

C6H6F3NO3 (±0.2 kcal/mol):

CC(=O)O/C=C\C=N/OC(F)(F)F: 0.5
CC(=O)O/C=C/C=N\OC(F)(F)F: 0.2
CC(=O)O/C=C\C=N\OC(F)(F)F: 0.1
CC(=O)O/C=C/C=N/OC(F)(F)F: 0.0